Relaxed molecules, computed positions (bohr). Atoms in the order of the SMILES, hydrogens last

atom x y z
O1 1.333 2.113 -0.598
C2 0.621 1.400 1.431
O3 -0.380 2.878 3.247
C4 -0.754 5.399 2.536
Br5 -3.910 5.817 0.711
O6 0.691 -0.937 2.332
C7 1.645 -2.803 0.597
C8 -0.426 -3.705 -1.114
C9 -0.662 -2.713 -3.677
O10 0.446 -5.143 -3.216
H11 0.729 6.063 1.291
H12 -0.921 6.483 4.257
H13 3.195 -2.028 -0.504
H14 2.321 -4.329 1.792
H15 -2.087 -4.460 -0.182
H16 0.640 -1.265 -4.292
H17 -2.482 -2.771 -4.606

Bonds of each atom but hydrogen, with their lengths:
O1: C2 2.265
C2: O1 2.265, O3 2.546, O6 2.506
O3: C2 2.546, C4 2.646
C4: O3 2.646, Br5 3.670, H11 2.047, H12 2.041
Br5: C4 3.670
O6: C2 2.506, C7 2.721
C7: O6 2.721, C8 2.834, H13 2.053, H14 2.053
C8: C7 2.834, C9 2.758, O10 2.692, H15 2.049
C9: C8 2.758, O10 2.710, H16 2.042, H17 2.044
O10: C8 2.692, C9 2.710

Double bond: O1=C2

SMILES: O=C(OCBr)OC[C@H]1CO1

---

atom x y z
N1 -6.128 1.089 -2.424
C2 -4.124 0.331 -2.003
C3 -1.586 -0.603 -1.358
O4 -1.465 -3.126 -1.769
C5 -0.854 0.226 1.316
C6 1.807 -0.647 1.921
N7 3.206 0.926 3.340
O8 2.585 -2.697 1.183
N9 0.262 0.835 -3.202
O10 1.395 -0.410 -4.739
O11 0.410 3.115 -2.871
H12 0.099 -3.699 -0.968
H13 -2.153 -0.712 2.611
H14 -1.075 2.257 1.500
H15 4.995 0.427 3.736
H16 2.628 2.686 3.730

Bonds of each atom but hydrogen, with their lengths:
N1: C2 2.184
C2: N1 2.184, C3 2.780
C3: C2 2.780, O4 2.559, C5 2.894, N9 2.980
O4: C3 2.559, H12 1.848
C5: C3 2.894, C6 2.865, H13 2.060, H14 2.051
C6: C5 2.865, N7 2.539, O8 2.314
N7: C6 2.539, H15 1.899, H16 1.893
O8: C6 2.314
N9: C3 2.980, O10 2.279, O11 2.309
O10: N9 2.279
O11: N9 2.309

Double bonds: C6=O8, N9=O10
Triple bond: N1#C2

SMILES: N#C[C@](O)(CC(N)=O)[N+](=O)[O-]